## Bond strengths (computed, isolated molecules, 298.15 K, some bonds left out, ±0.4 kcal/mol)

### CN(C)CC(F)P(C)C

| bond | radicals formed | bond dissociation enthalpy (kcal/mol) |
| --- | --- | --- |
| C-P | CN(C)C[CH]F + C[P]C | 71.9 |
| C-P | C[P]C(F)CN(C)C + methyl radical ([CH3]) | 75.3 |
| C-N | C[N]C + [CH2]C(F)P(C)C | 78.4 |
| C-N | methyl radical ([CH3]) + C[N]CC(F)P(C)C | 78.7 |
| C-C | [CH2]N(C)C + CP(C)[CH]F | 79.3 |
| C-H | CN(C)[CH]C(F)P(C)C + hydrogen atom ([H]) | 89.7 |
| C-H | [CH2]N(C)CC(F)P(C)C + hydrogen atom ([H]) | 92.6 |
| C-H | CN(C)C[C](F)P(C)C + hydrogen atom ([H]) | 95.0 |
| C-H | [CH2]P(C)C(F)CN(C)C + hydrogen atom ([H]) | 98.1 |
| C-F | CN(C)C[CH]P(C)C + fluorine atom ([F]) | 107.0 |

### CNc1ncc(C)[nH]1

| bond | radicals formed | bond dissociation enthalpy (kcal/mol) |
| --- | --- | --- |
| C-N | methyl radical ([CH3]) + Cc1cnc([NH])[nH]1 | 63.5 |
| N-H | CNC1=NC=C(C)[N]1 + hydrogen atom ([H]) | 76.5 |
| C-H | [CH2]c1cnc(NC)[nH]1 + hydrogen atom ([H]) | 86.0 |
| C-H | [CH2]Nc1ncc(C)[nH]1 + hydrogen atom ([H]) | 92.1 |
| C-N | C[NH] + Cc1cn[c][nH]1 | 105.9 |
| C-C | CNc1nc[c][nH]1 + methyl radical ([CH3]) | 111.4 |
| C-H | CNc1n[c]c(C)[nH]1 + hydrogen atom ([H]) | 117.7 |

### O=C1CCCN1Br

| bond | radicals formed | bond dissociation enthalpy (kcal/mol) |
| --- | --- | --- |
| Br-N | O=C1CCC[N]1 + bromine atom ([Br]) | 54.5 |
| C-H | O=C1CC[CH]N1Br + hydrogen atom ([H]) | 94.4 |
| C-H | O=C1[CH]CCN1Br + hydrogen atom ([H]) | 95.1 |
| C-H | O=C1C[CH]CN1Br + hydrogen atom ([H]) | 98.9 |

### C#Cc1cnns1

| bond | radicals formed | bond dissociation enthalpy (kcal/mol) |
| --- | --- | --- |
| C-H | C#Cc1[c]nns1 + hydrogen atom ([H]) | 117.6 |
| C-H | [C]#Cc1cnns1 + hydrogen atom ([H]) | 132.5 |
| C-C | [C]#C + [c]1cnns1 | 143.9 |

### CC(Br)C1CO1

| bond | radicals formed | bond dissociation enthalpy (kcal/mol) |
| --- | --- | --- |
| C-Br | C[CH]C1CO1 + bromine atom ([Br]) | 68.6 |
| C-C | methyl radical ([CH3]) + Br[CH]C1CO1 | 88.9 |
| C-C | C[CH]Br + [CH]1CO1 | 95.4 |
| C-H | C[C](Br)C1CO1 + hydrogen atom ([H]) | 96.4 |
| C-H | [CH2]C(Br)C1CO1 + hydrogen atom ([H]) | 101.1 |
| C-H | CC(Br)[C]1CO1 + hydrogen atom ([H]) | 101.4 |
| C-H | CC(Br)C1[CH]O1 + hydrogen atom ([H]) | 104.3 |

### OCC(O)CS

| bond | radicals formed | bond dissociation enthalpy (kcal/mol) |
| --- | --- | --- |
| C-S | [CH2]C(O)CO + sulfanyl radical ([SH]) | 76.8 |
| C-C | O[CH]CO + [CH2]S | 81.9 |
| C-C | [CH2]O + O[CH]CS | 84.6 |
| S-H | OCC(O)C[S] + hydrogen atom ([H]) | 87.1 |
| C-H | OC[C](O)CS + hydrogen atom ([H]) | 94.0 |
| C-H | O[CH]C(O)CS + hydrogen atom ([H]) | 94.5 |
| C-H | OCC(O)[CH]S + hydrogen atom ([H]) | 95.9 |
| C-O | hydroxyl radical ([OH]) + [CH2]C(O)CS | 96.5 |
| C-O | OC[CH]CS + hydroxyl radical ([OH]) | 97.1 |
| O-H | [O]CC(O)CS + hydrogen atom ([H]) | 106.8 |
| O-H | [O]C(CO)CS + hydrogen atom ([H]) | 108.2 |